# Conformers, calculated (gas phase, atoms numbered as in the SMILES, hydrogens last, machine-learned potential, ±0.1 kcal/mol)

## CON1CCO[C@H](O)C1

conformer: shape | ΔE (kcal/mol)
- 1: C1-O2-N3-C4 121°; O6-C7-O8-H18 -90°; O2 on N3 equatorial; O8 on C7 axial | 0.00
- 2: C1-O2-N3-C4 -122°; O6-C7-O8-H18 -92°; O2 on N3 axial; O8 on C7 axial; hydrogen bond O8-H···O2 1.95 Å | 0.60
- 3: C1-O2-N3-C4 123°; O6-C7-O8-H18 59°; O2 on N3 equatorial; O8 on C7 axial | 1.10
- 4: C1-O2-N3-C4 122°; O6-C7-O8-H18 57°; O2 on N3 axial; O8 on C7 equatorial | 1.97
- 5: C1-O2-N3-C4 123°; O6-C7-O8-H18 -53°; O2 on N3 axial; O8 on C7 equatorial | 2.62

## CON1CCOCC1

- 1: C1-O2-N3-C4 121°; O2 on N3 equatorial | 0.00
- 2: C1-O2-N3-C4 -122°; O2 on N3 axial | 1.62
- 3: C1-O2-N3-C4 61°; O2 on N3 equatorial | 5.34

## CS(=O)(=O)[C@H]1CN(C(=O)O)CCO1

- 1: C1-S2-C5-C6 179°; C6-N7-C8-O9 166°; N7-C8-O10-H20 178° | 0.00
- 2: C1-S2-C5-C6 -174°; C6-N7-C8-O9 174°; N7-C8-O10-H20 -179° | 0.48
- 3: C1-S2-C5-C6 179°; C6-N7-C8-O9 -9°; N7-C8-O10-H20 -180° | 0.92
- 4: C1-S2-C5-C6 -173°; C6-N7-C8-O9 -6°; N7-C8-O10-H20 179° | 0.98
- 5: C1-S2-C5-C6 -33°; C6-N7-C8-O9 8°; N7-C8-O10-H20 -179° | 2.49

## CS(=O)(=O)[C@H]1CN(C=O)CCO1

- 1: C1-S2-C5-C6 -175°; C6-N7-C8-O9 -175° | 0.00
- 2: C1-S2-C5-C6 -77°; C6-N7-C8-O9 -177° | 0.87
- 3: C1-S2-C5-C6 -173°; C6-N7-C8-O9 3° | 0.92
- 4: C1-S2-C5-C6 179°; C6-N7-C8-O9 -177° | 1.73
- 5: C1-S2-C5-C6 176°; C6-N7-C8-O9 174° | 3.41